Geometry of CCCNc1cccc(OC(C)=O)c1, C11H15NO2 (calculated, isolated molecules, Å, at the energy minimum)

Rotational constants (GHz): 0.798, 0.518, 0.337

29
CCCNc1cccc(OC(C)=O)c1 C11H15NO2
H 0.595 -2.428 2.590
C -1.101 -0.240 2.283
C -0.675 0.253 -0.547
H 2.407 -2.704 -3.182
C -0.840 2.875 -1.451
H -0.032 2.116 -3.315
H 0.940 -0.155 1.608
H 1.887 -1.580 3.433
H -0.589 -0.773 -0.227
C -1.148 1.246 0.313
H 0.663 0.582 3.175
H -1.645 -0.308 3.226
H -1.602 3.340 0.496
N -1.576 0.950 1.600
H -0.911 3.897 -1.796
O 1.838 -1.015 -1.341
H -1.396 -1.117 1.703
C -1.229 2.564 -0.160
H -1.625 1.762 2.192
H 0.663 -2.846 -3.508
C -0.350 1.893 -2.309
C -0.279 0.598 -1.829
H 1.613 -1.662 -4.392
H 0.292 -1.710 4.171
C 1.504 -2.159 -3.431
C 1.223 -1.148 -2.362
C 0.400 -0.273 2.549
C 0.818 -1.570 3.226
O 0.151 -0.389 -2.715